**Isomers, calculated (isolated molecules, 298.15 K)**

C17H28O3 (±4 kJ/mol):

{"isomer": "O=C(C[C@@]1(CCO)CCCO1)[C@@H]1CC[C@@H]2CCC[C@H]2C1", "enthalpy_above_the_lowest_of_these_kj_per_mol": 45}
{"isomer": "O=C(OC1CCCCC1)[C@@]12CCCCCC[C@@H]1CCO2", "enthalpy_above_the_lowest_of_these_kj_per_mol": 16}
{"isomer": "C[C@@H]1C[C@@H](C(=O)O[C@@H]2CCO[C@H]2C)C[C@@H]2CCC[C@@H]2C1", "enthalpy_above_the_lowest_of_these_kj_per_mol": 0}

C3H8OSi (±1 kJ/mol):

{"isomer": "C=C[C@@H](O)[SiH3]", "enthalpy_above_the_lowest_of_these_kj_per_mol": 115}
{"isomer": "CC(=O)C[SiH3]", "enthalpy_above_the_lowest_of_these_kj_per_mol": 15}
{"isomer": "C[SiH2]C(C)=O", "enthalpy_above_the_lowest_of_these_kj_per_mol": 19}
{"isomer": "C[SiH2]CC=O", "enthalpy_above_the_lowest_of_these_kj_per_mol": 0}
{"isomer": "O/C=C\\C[SiH3]", "enthalpy_above_the_lowest_of_these_kj_per_mol": 84}
{"isomer": "CO/C=C/[SiH3]", "enthalpy_above_the_lowest_of_these_kj_per_mol": 114}

C10H9F2NO3 (±3 kJ/mol):

{"isomer": "O=C(CC(F)F)O/N=C\\Oc1ccccc1", "enthalpy_above_the_lowest_of_these_kj_per_mol": 0}
{"isomer": "O=[N+]([O-])c1ccc(C/C(O)=C/C(F)F)cc1", "enthalpy_above_the_lowest_of_these_kj_per_mol": 115}

C3H7BO3S (±0.8 kJ/mol):

{"isomer": "CS[C@@H]1O[C@H]1B(O)O", "enthalpy_above_the_lowest_of_these_kj_per_mol": 0}
{"isomer": "CS[C@@H]1O[C@@H]1B(O)O", "enthalpy_above_the_lowest_of_these_kj_per_mol": 0}

C7H10N2O (±1.9 kJ/mol):

{"isomer": "N#CC[C@@H](N=O)C1CCC1", "enthalpy_above_the_lowest_of_these_kj_per_mol": 261}
{"isomer": "NCOCc1ccncc1", "enthalpy_above_the_lowest_of_these_kj_per_mol": 5}
{"isomer": "N#CN1CCC(C=O)CC1", "enthalpy_above_the_lowest_of_these_kj_per_mol": 26}
{"isomer": "C=CC[C@@H](CCC#N)N=O", "enthalpy_above_the_lowest_of_these_kj_per_mol": 241}
{"isomer": "C=CCC[C@@H](CC#N)N=O", "enthalpy_above_the_lowest_of_these_kj_per_mol": 245}
{"isomer": "C=CCOC(=N)CCC#N", "enthalpy_above_the_lowest_of_these_kj_per_mol": 59}
{"isomer": "N#CCOC(=N)CC1CC1", "enthalpy_above_the_lowest_of_these_kj_per_mol": 95}
{"isomer": "N#C[C@@H]1CCC[C@@H](C=O)N1", "enthalpy_above_the_lowest_of_these_kj_per_mol": 0}

C8H12N2 (±0.8 kJ/mol):

{"isomer": "N#C[C@@]12CCCC[C@H]1NC2", "enthalpy_above_the_lowest_of_these_kj_per_mol": 41}
{"isomer": "N#C[C@@]12CCCC[C@@H]1NC2", "enthalpy_above_the_lowest_of_these_kj_per_mol": 0}

C11H22 (±2 kJ/mol):

{"isomer": "C[C@@H]1CCC[C@H](C(C)(C)C)C1", "enthalpy_above_the_lowest_of_these_kj_per_mol": 0}
{"isomer": "CC[C@@H]1CC[C@@H](C(C)(C)C)C1", "enthalpy_above_the_lowest_of_these_kj_per_mol": 20}
{"isomer": "CC(C)(C)[C@H]1CC[C@H](C)CC1", "enthalpy_above_the_lowest_of_these_kj_per_mol": 0}
{"isomer": "CC[C@H]1CC[C@H](C(C)C)CC1", "enthalpy_above_the_lowest_of_these_kj_per_mol": 7}
{"isomer": "CC[C@@H]1CCC[C@H](C(C)C)C1", "enthalpy_above_the_lowest_of_these_kj_per_mol": 7}
{"isomer": "CC(C)(C)[C@@H]1C[C@H]1C(C)(C)C", "enthalpy_above_the_lowest_of_these_kj_per_mol": 89}

C9H14O3S (±1 kJ/mol):

{"isomer": "COC(=O)[C@@H]1CS[C@@H]2CCO[C@H]2C1", "enthalpy_above_the_lowest_of_these_kj_per_mol": 4}
{"isomer": "COC(=O)[C@@H]1CS[C@H]2CCO[C@@H]2C1", "enthalpy_above_the_lowest_of_these_kj_per_mol": 4}
{"isomer": "COC(=O)[C@@H]1CS[C@@H]2CCO[C@@H]2C1", "enthalpy_above_the_lowest_of_these_kj_per_mol": 6}
{"isomer": "COC(=O)[C@@H]1CS[C@H]2CCO[C@H]2C1", "enthalpy_above_the_lowest_of_these_kj_per_mol": 0}